# Isomers, calculated (gas phase, 298.15 K)

## C9H14O2S (±0.2 kcal/mol)

isomer: ΔH relative to the lowest isomer listed (kcal/mol)
- C[S@](=O)[C@@H]1C=C[C@H](CCO)C=C1: 0.0
- C[S@](=O)[C@@H]1C=C[C@@H](CCO)C=C1: 3.6

## C11H12N2O4 (±0.3 kcal/mol)

- C/N=C(/Cc1ccc([N+](=O)[O-])cc1)OC(C)=O: 0.0
- C/N=C(\Cc1ccc([N+](=O)[O-])cc1)OC(C)=O: 2.8

## C10H19NO2 (±0.2 kcal/mol)

- C=C[C@H](COC)OC/C=C/N(C)C: 0.0
- C=C[C@H](COC)OC/C=C\N(C)C: 5.0

## C9H18N2 (±0.2 kcal/mol)

- NC[C@]12CCCC[C@H]1NCC2: 0.0
- NC[C@]12CCCC[C@@H]1NCC2: 2.8

## C12H21NO (±0.2 kcal/mol)

- CO/C(CC1CCC1)=N/CC1CCC1: 0.0
- CO/C(CC1CCC1)=N\CC1CCC1: 3.4

## C10H12O2 (±0.5 kcal/mol)

- C=C(/C=C/c1ccco1)CCO: 0.0
- C=C(/C=C/CCO)c1ccco1: 2.4
- C=C(/C=C/c1ccco1)COC: 9.8
- C=C(/C=C/COC)c1ccco1: 13.9
- C=CCOC/C=C/c1ccco1: 15.1
- C=CCO[C@H](C=C)c1ccco1: 19.4
- C=C(CO/C=C\C#CC)[C@H]1CO1: 61.8
- C=C(C#CC)CO/C=C\[C@H]1CO1: 62.6

## C13H17NO (±0.7 kcal/mol)

- C=C(C)CN(C=O)CCc1ccccc1: 0.0
- CN(c1ccccc1)[C@]12CCC[C@H]1CO2: 18.3
- COc1ccc(/N=C/C=C/C(C)C)cc1: 22.1
- c1ccc(CN[C@]23CCO[C@H]2CC3)cc1: 23.6
- C=CO[C@H](/C=C/CN)Cc1ccccc1: 29.9

## C7H8F2O (±0.2 kcal/mol)

- CC#C/C=C/OCC(F)F: 0.0
- CC#C/C=C\OCC(F)F: 0.6